Deprotonation enthalpies of CC(=O)Nc1ccc(Br)s1, calculated (isolated molecules, 298.15 K, from a machine-learned potential, ±2 kJ/mol):

ion formed	atom	deprotonation enthalpy (kJ/mol)
CC(=O)[N-]c1ccc(Br)s1	N	1401.3
[CH2-]C(=O)Nc1ccc(Br)s1	C	1504.6